Effects of one substituent (computed, isolated molecules, 298.15 K, ±0.02 eV):

**Bond dissociation enthalpy**

substituent: molecule, product, bond dissociation enthalpy (eV)
cyclopropyl: ClC[SiH2]C1CC1, ClC[SiH]C1CC1 + [H], 4.018
propynyl: CC#C[SiH2]CCl, CC#C[SiH]CCl + [H], 3.989
methoxy: CO[SiH2]CCl, CO[SiH]CCl + [H], 4.060
H: [SiH3]CCl, [SiH2]CCl + [H], 3.999
methyl: C[SiH2]CCl, C[SiH]CCl + [H], 4.034
trifluoromethoxy: FC(F)(F)O[SiH2]CCl, FC(F)(F)O[SiH]CCl + [H], 4.127
isopropenyl: C=C(C)[SiH2]CCl, C=C(C)[SiH]CCl + [H], 4.011
2-furyl: ClC[SiH2]c1ccco1, ClC[SiH]c1ccco1 + [H], 3.960
4-chlorophenyl: ClC[SiH2]c1ccc(Cl)cc1, ClC[SiH]c1ccc(Cl)cc1 + [H], 3.968

**Deprotonation enthalpy**

substituent: molecule, product, deprotonation enthalpy (eV)
cyano: CCNC(=O)NCC#N, CCNC(=O)N[CH-]C#N, 15.393
carbamoyl: CCNC(=O)NCC(N)=O, CCNC(=O)N[CH-]C(N)=O, 15.653
nitro: CCNC(=O)NC[N+](=O)[O-], CCNC(=O)N[CH-][N+](=O)[O-], 14.902
formyl: CCNC(=O)NCC=O, CCNC(=O)N[CH-]C=O, 14.997
carboxy: CCNC(=O)NCC(=O)O, CCNC(=O)N[CH-]C(=O)O, 15.649
methylsulfonyl: CCNC(=O)NCS(C)(=O)=O, CCNC(=O)N[CH-]S(C)(=O)=O, 15.382
methoxycarbonyl: CCNC(=O)NCC(=O)OC, CCNC(=O)N[CH-]C(=O)OC, 15.790
acetyl: CCNC(=O)NCC(C)=O, CCNC(=O)N[CH-]C(C)=O, 15.147

chloromethyl: CN(C)CC(O)CCl, CN(C)CC([O-])CCl, 15.774
4-methylphenyl: Cc1ccc(C(O)CN(C)C)cc1, Cc1ccc(C([O-])CN(C)C)cc1, 15.999
cyclopropyl: CN(C)CC(O)C1CC1, CN(C)CC([O-])C1CC1, 16.139
H: CN(C)CCO, CN(C)CC[O-], 16.331
amino: CN(C)CC(N)O, CN(C)CC(N)[O-], 16.102
cyano: CN(C)CC(O)C#N, CN(C)CC([O-])C#N, 15.420
methyl: CC(O)CN(C)C, CC([O-])CN(C)C, 16.280
propargyl: C#CCC(O)CN(C)C, C#CCC([O-])CN(C)C, 15.978
aminomethyl: CN(C)CC(O)CN, CN(C)CC([O-])CN, 16.058
2-hydroxyethyl: CN(C)CC(O)CCO, CN(C)CC([O-])CCO, 15.677